**Electron affinities of radicals (computed, isolated molecules, 298.15 K, ±0.5 kcal/mol)**

| radical | anion | electron affinity (kcal/mol) |
| --- | --- | --- |
| CC[C](N)C(=O)O | CC[C-](N)C(=O)O | 23.4 |
| [S]CCCc1ccccc1 | [S-]CCCc1ccccc1 | 50.8 |
| [C]#Cc1cc(N)ccc1SC | [C-]#Cc1cc(N)ccc1SC | 74.8 |
| C#Cc1cc([NH])ccc1SC | C#Cc1cc([NH-])ccc1SC | 48.8 |
| [CH2]C(=O)Oc1nc2ccc(C=O)cc2[nH]1 | [CH2-]C(=O)Oc1nc2ccc(C=O)cc2[nH]1 | 71.6 |
| CC(=O)OC1=Nc2ccc(C=O)cc2[N]1 | CC(=O)Oc1nc2ccc(C=O)cc2[n-]1 | 91.0 |